Bond strengths (computed, isolated molecules, 298.15 K, some bonds left out, machine-learned potential, ±0.02 eV)

CCC(N)n1cnnc1NC:

bond: radicals formed; bond dissociation enthalpy (eV)
C-H: CCC(N)n1[c]nnc1NC + hydrogen atom, [H]; 5.080
C-N: CCC(N)n1[c]nnc1 + C[NH]; 4.765
N-H: CCC([NH])n1cnnc1NC + hydrogen atom, [H]; 4.445
C-H: [CH2]CC(N)n1cnnc1NC + hydrogen atom, [H]; 4.410
C-H: C[CH]C(N)n1cnnc1NC + hydrogen atom, [H]; 4.340
C-H: [CH2]Nc1nncn1C(N)CC + hydrogen atom, [H]; 4.154
C-H: CC[C](N)n1cnnc1NC + hydrogen atom, [H]; 4.017
C-C: methyl radical, [CH3] + [CH2]C(N)n1cnnc1NC; 4.010
C-N: CC[CH]n1cnnc1NC + amino radical, [NH2]; 3.812
C-C: ethyl radical, [CH2]C + CNc1nncn1[CH]N; 3.693
C-N: CCC(N)n1cnnc1[NH] + methyl radical, [CH3]; 3.018
C-N: CC[CH]N + CNC1=NN=C[N]1; 2.935

COCCN(C)C(C)=O:

C-H: [CH2]C(=O)N(C)CCOC + hydrogen atom, [H]; 4.281
C-H: [CH2]OCCN(C)C(C)=O + hydrogen atom, [H]; 4.175
C-H: CO[CH]CN(C)C(C)=O + hydrogen atom, [H]; 4.147
C-H: [CH2]N(CCOC)C(C)=O + hydrogen atom, [H]; 4.060
C-H: COC[CH]N(C)C(C)=O + hydrogen atom, [H]; 4.043
C-N: C[N]CCOC + acetyl radical, C[C]=O; 3.988
C-N: [CH2]COC + C[N]C(C)=O; 3.948
C-N: COCC[N]C(C)=O + methyl radical, [CH3]; 3.842
C-O: methoxy radical, C[O] + [CH2]CN(C)C(C)=O; 3.789
C-C: COCCN(C)[C]=O + methyl radical, [CH3]; 3.742
C-O: methyl radical, [CH3] + CC(=O)N(C)CC[O]; 3.611
C-C: [CH2]OC + [CH2]N(C)C(C)=O; 3.435

Cc1ccc(CC=C=O)cc1:

C-H: Cc1c[c]c(CC=C=O)cc1 + hydrogen atom, [H]; 4.885
C-H: Cc1[c]cc(CC=C=O)cc1 + hydrogen atom, [H]; 4.881
C-C: methyl radical, [CH3] + O=C=CCc1cc[c]cc1; 4.492
C-H: Cc1ccc(C[C]=C=O)cc1 + hydrogen atom, [H]; 4.408
C-C: Cc1cc[c]cc1 + [CH2]C=C=O; 3.964
C-H: [CH2]c1ccc(CC=C=O)cc1 + hydrogen atom, [H]; 3.881
C-H: Cc1ccc([CH]C=C=O)cc1 + hydrogen atom, [H]; 3.461
C-C: [CH2]c1ccc(C)cc1 + [CH]=C=O; 3.449

NCC1CCC1C(N)=O:

N-H: [NH]C(=O)C1CCC1CN + hydrogen atom, [H]; 4.922
C-N: NCC1CCC1[C]=O + amino radical, [NH2]; 4.408
C-H: NCC1C[CH]C1C(N)=O + hydrogen atom, [H]; 4.405
C-H: NCC1[CH]CC1C(N)=O + hydrogen atom, [H]; 4.363
N-H: [NH]CC1CCC1C(N)=O + hydrogen atom, [H]; 4.330
C-H: NC[C]1CCC1C(N)=O + hydrogen atom, [H]; 4.277
C-H: NCC1CC[C]1C(N)=O + hydrogen atom, [H]; 4.079
C-H: N[CH]C1CCC1C(N)=O + hydrogen atom, [H]; 4.017
C-C: NCC1[CH]CC1 + N[C]=O; 4.003
C-N: amino radical, [NH2] + [CH2]C1CCC1C(N)=O; 3.815
C-C: [CH2]N + NC(=O)C1[CH]CC1; 3.802

O=C(Nc1ccc(C(F)(F)C(=O)O)cc1)c1ccccc1:

C-H: O=C(Nc1c[c]c(C(F)(F)C(=O)O)cc1)c1ccccc1 + hydrogen atom, [H]; 4.953
C-H: O=C(Nc1[c]cc(C(F)(F)C(=O)O)cc1)c1ccccc1 + hydrogen atom, [H]; 4.921
C-H: O=C(Nc1ccc(C(F)(F)C(=O)O)cc1)c1cc[c]cc1 + hydrogen atom, [H]; 4.900
C-H: O=C(Nc1ccc(C(F)(F)C(=O)O)cc1)c1c[c]ccc1 + hydrogen atom, [H]; 4.898
O-H: [O]C(=O)C(F)(F)c1ccc(NC(=O)c2ccccc2)cc1 + hydrogen atom, [H]; 4.825
C-H: O=C(Nc1ccc(C(F)(F)C(=O)O)cc1)c1[c]cccc1 + hydrogen atom, [H]; 4.782
C-N: [NH]C(=O)c1ccccc1 + O=C(O)C(F)(F)c1cc[c]cc1; 4.740
C-O: O=[C]C(F)(F)c1ccc(NC(=O)c2ccccc2)cc1 + hydroxyl radical, [OH]; 4.684
C-C: O=C(Nc1cc[c]cc1)c1ccccc1 + O=C(O)[C](F)F; 4.470
C-C: O=[C]Nc1ccc(C(F)(F)C(=O)O)cc1 + phenyl radical, [c]1ccccc1; 4.389
C-F: O=C(O)[C](F)c1ccc(NC(=O)c2ccccc2)cc1 + fluorine atom, [F]; 4.289
N-H: O=C([N]c1ccc(C(F)(F)C(=O)O)cc1)c1ccccc1 + hydrogen atom, [H]; 4.181
C-N: O=[C]c1ccccc1 + [NH]c1ccc(C(F)(F)C(=O)O)cc1; 3.641
C-C: O=C(Nc1ccc([C](F)F)cc1)c1ccccc1 + O=[C]O; 3.495

O=C(O)CS(=O)(=O)NCc1ccccc1:

C-H: O=C(O)CS(=O)(=O)NCc1cc[c]cc1 + hydrogen atom, [H]; 4.903
C-H: O=C(O)CS(=O)(=O)NCc1[c]cccc1 + hydrogen atom, [H]; 4.900
C-H: O=C(O)CS(=O)(=O)NCc1c[c]ccc1 + hydrogen atom, [H]; 4.892
O-H: [O]C(=O)CS(=O)(=O)NCc1ccccc1 + hydrogen atom, [H]; 4.834
C-O: O=[C]CS(=O)(=O)NCc1ccccc1 + hydroxyl radical, [OH]; 4.763
N-H: O=C(O)CS(=O)(=O)[N]Cc1ccccc1 + hydrogen atom, [H]; 4.567
C-C: [CH2]NS(=O)(=O)CC(=O)O + phenyl radical, [c]1ccccc1; 4.320
C-H: O=C(O)[CH]S(=O)(=O)NCc1ccccc1 + hydrogen atom, [H]; 4.261
C-C: O=[C]O + [CH2]S(=O)(=O)NCc1ccccc1; 4.056
C-H: O=C(O)CS(=O)(=O)N[CH]c1ccccc1 + hydrogen atom, [H]; 3.690
C-N: [NH]S(=O)(=O)CC(=O)O + benzyl radical, [CH2]c1ccccc1; 3.529
N-S: O=C(O)C[S](=O)=O + [NH]Cc1ccccc1; 3.455
C-S: [CH2]C(=O)O + O=[S](=O)NCc1ccccc1; 2.995

CP(C)C(=N)CC#N:

C-C: [CH2]C(=N)P(C)C + [C]#N; 4.779
C-H: [CH2]P(C)C(=N)CC#N + hydrogen atom, [H]; 4.227
N-H: CP(C)C(=[N])CC#N + hydrogen atom, [H]; 3.782
C-H: CP(C)C(=N)[CH]C#N + hydrogen atom, [H]; 3.724
C-C: CP(C)[C]=N + [CH2]C#N; 3.235
C-P: methyl radical, [CH3] + C[P]C(=N)CC#N; 3.120
C-P: C[P]C + N#CC[C]=N; 3.080

CCOCC(c1nnon1)c1conc1C(F)(F)NN:

C-H: CCOCC(c1nnon1)c1[c]onc1C(F)(F)NN + hydrogen atom, [H]; 5.213
C-F: CCOCC(c1nnon1)c1conc1[C](F)NN + fluorine atom, [F]; 4.898
C-C: CCOCC(c1[c]noc1)c1nnon1 + NN[C](F)F; 4.727
C-C: CCOC[CH]c1conc1C(F)(F)NN + [c]1nnon1; 4.582
C-C: CCOC[CH]c1nnon1 + NNC(F)(F)c1[c]con1; 4.463
C-H: [CH2]COCC(c1nnon1)c1conc1C(F)(F)NN + hydrogen atom, [H]; 4.462
C-H: CCO[CH]C(c1nnon1)c1conc1C(F)(F)NN + hydrogen atom, [H]; 4.177
C-H: C[CH]OCC(c1nnon1)c1conc1C(F)(F)NN + hydrogen atom, [H]; 4.163
C-C: methyl radical, [CH3] + [CH2]OCC(c1nnon1)c1conc1C(F)(F)NN; 3.882
C-O: CC[O] + [CH2]C(c1nnon1)c1conc1C(F)(F)NN; 3.840
N-H: CCOCC(c1nnon1)c1conc1C(F)(F)N[NH] + hydrogen atom, [H]; 3.824
C-O: ethyl radical, [CH2]C + NNC(F)(F)c1nocc1C(C[O])c1nnon1; 3.793
C-H: CCOC[C](c1nnon1)c1conc1C(F)(F)NN + hydrogen atom, [H]; 3.775
N-H: CCOCC(c1nnon1)c1conc1C(F)(F)[N]N + hydrogen atom, [H]; 3.616
C-N: CCOCC(c1nnon1)c1conc1[C](F)F + [NH]N; 3.311
N-N: CCOCC(c1nnon1)c1conc1C([NH])(F)F + amino radical, [NH2]; 3.087
C-C: [CH2]OCC + NNC(F)(F)c1nocc1[CH]c1nnon1; 3.037